# Calculated geometry (isolated molecules, Å, at the energy minimum)

24
C9H11NO2S
H 2.790 1.152 -1.422
C 1.771 1.496 -1.253
H 0.841 3.595 -0.766
C -0.619 -0.758 0.670
C -0.208 0.313 -0.288
H -2.432 0.279 1.105
H 0.923 0.812 -3.091
C -0.286 -2.850 1.826
H -3.209 -1.411 2.756
O 0.066 2.644 -2.647
C -2.269 -1.547 2.241
C 0.153 -1.894 0.918
C -1.492 -2.673 2.494
H 1.942 2.256 -3.233
H 1.078 -2.058 0.381
H -0.607 2.211 -2.097
C 1.167 1.779 -2.638
H -1.829 -3.414 3.205
H 0.311 -3.733 2.007
C -1.839 -0.596 1.325
O -1.045 1.036 -0.816
N 1.125 0.411 -0.526
S 1.950 3.023 -0.277
H 1.715 -0.072 0.128

Structure: O=C(N[C@H](S)CO)c1ccccc1